Acidities, computed (gas phase, 298.15 K, ±0.6 kcal/mol)

C#Cc1nc2c(N)nnc(COC)c2n1C(N)=O:

ion formed: atom | deprotonation enthalpy (kcal/mol)
C#Cc1nc2c(N)nnc(COC)c2n1C([NH-])=O: N | 334.9
[C-]#Cc1nc2c(N)nnc(COC)c2n1C(N)=O: C | 343.0
C#Cc1nc2c([NH-])nnc(COC)c2n1C(N)=O: N | 348.9

NC(=O)N1CCC(O)CC1:

[NH-]C(=O)N1CCC(O)CC1: N | 356.4
NC(=O)N1CCC([O-])CC1: O | 368.6